**Conformers (calculated, isolated molecules, atoms numbered as in the SMILES, hydrogens last, from a machine-learned potential, ±0.1 kcal/mol)**

**O=S(=O)([C@H]1Cc2ccccc21)[C@H]1CC[C@H]2CN[C@@]23CCCO[C@@H]13**

| conformer | shape | energy above the lowest (kcal/mol) |
| --- | --- | --- |
| 1 | O1-S2-C4-C5 83°; O1-S2-C12-C13 -65° | 0.00 |
| 2 | O1-S2-C4-C5 -161°; O1-S2-C12-C13 -175° | 1.35 |
| 3 | O1-S2-C4-C5 -49°; O1-S2-C12-C13 73° | 1.73 |
| 4 | O1-S2-C4-C5 82°; O1-S2-C12-C13 -65° | 2.56 |
| 5 | O1-S2-C4-C5 -149°; O1-S2-C12-C13 77° | 2.94 |

**O=S(=O)([C@H]1OCC[C@@H]1OC(F)(F)F)C(F)(F)c1nncn1C(F)F**

| conformer | shape | energy above the lowest (kcal/mol) |
| --- | --- | --- |
| 1 | O1-S2-C4-O5 -36°; C7-C8-O9-C10 153°; C8-O9-C10-F11 -63°; O1-S2-C14-F15 -171°; S2-C14-C17-N18 101° | 0.00 |
| 2 | O1-S2-C4-O5 -35°; C7-C8-O9-C10 154°; C8-O9-C10-F11 177°; O1-S2-C14-F15 -171°; S2-C14-C17-N18 100° | 0.02 |
| 3 | O1-S2-C4-O5 -40°; C7-C8-O9-C10 154°; C8-O9-C10-F11 57°; O1-S2-C14-F15 -59°; S2-C14-C17-N18 -94° | 0.83 |
| 4 | O1-S2-C4-O5 76°; C7-C8-O9-C10 151°; C8-O9-C10-F11 -63°; O1-S2-C14-F15 -36°; S2-C14-C17-N18 -97° | 2.59 |
| 5 | O1-S2-C4-O5 166°; C7-C8-O9-C10 101°; C8-O9-C10-F11 -58°; O1-S2-C14-F15 64°; S2-C14-C17-N18 -33° | 3.89 |